Bonds broken and formed, calculated (gas phase, 298.15 K, bond dissociation enthalpies in kJ/mol, ±2 kJ/mol)

CS(=O)CSC(=O)CN + O -> CS(=O)CO + NCC(=O)S
Broken: C-S in CS(=O)CSC(=O)CN 313.8, O-H in O 496.4
Formed: C-O in CS(=O)CO 401.7, S-H in NCC(=O)S 366.5
ΔH = 810.2 - 768.2 = 42.0 kJ/mol

CSC(=O)CC#N + CCl -> CSC(C)=O + N#CCCl
Broken: C-C in CSC(=O)CC#N 299.7, C-Cl in CCl 349.7
Formed: C-C in CSC(C)=O 349.7, C-Cl in N#CCCl 297.3
ΔH = 649.4 - 647.0 = 2.4 kJ/mol

CSC(=O)CCCO + OO -> O + CSC(=O)CCC(O)O
Broken: H-C in CSC(=O)CCCO 390.1, O-O in OO 209.5
Formed: H-O in O 496.4, C-O in CSC(=O)CCC(O)O 414.2
ΔH = 599.6 - 910.6 = -311.0 kJ/mol